**Bond dissociation enthalpy by substituent, calculated (isolated molecules, 298.15 K, from a machine-learned potential, ±3 kJ/mol)**

substituent: molecule | product | bond dissociation enthalpy (kJ/mol)
- dimethylamino: CN(C)c1ccc2ccc(C(F)(F)F)nc2c1 | CN(C)c1ccc2[c]cc(C(F)(F)F)nc2c1 + [H] | 472
- amino: Nc1ccc2ccc(C(F)(F)F)nc2c1 | Nc1ccc2[c]cc(C(F)(F)F)nc2c1 + [H] | 472
- aminomethyl: NCc1ccc2ccc(C(F)(F)F)nc2c1 | NCc1ccc2[c]cc(C(F)(F)F)nc2c1 + [H] | 473
- acetoxy: CC(=O)Oc1ccc2ccc(C(F)(F)F)nc2c1 | CC(=O)Oc1ccc2[c]cc(C(F)(F)F)nc2c1 + [H] | 473
- cyclopropyl: FC(F)(F)c1ccc2ccc(C3CC3)cc2n1 | FC(F)(F)c1c[c]c2ccc(C3CC3)cc2n1 + [H] | 473
- isopropyl: CC(C)c1ccc2ccc(C(F)(F)F)nc2c1 | CC(C)c1ccc2[c]cc(C(F)(F)F)nc2c1 + [H] | 473
- methyl: Cc1ccc2ccc(C(F)(F)F)nc2c1 | Cc1ccc2[c]cc(C(F)(F)F)nc2c1 + [H] | 473
- ethyl: CCc1ccc2ccc(C(F)(F)F)nc2c1 | CCc1ccc2[c]cc(C(F)(F)F)nc2c1 + [H] | 473
- methoxy: COc1ccc2ccc(C(F)(F)F)nc2c1 | COc1ccc2[c]cc(C(F)(F)F)nc2c1 + [H] | 473
- tert-butyl: CC(C)(C)c1ccc2ccc(C(F)(F)F)nc2c1 | CC(C)(C)c1ccc2[c]cc(C(F)(F)F)nc2c1 + [H] | 473
- ethynyl: C#Cc1ccc2ccc(C(F)(F)F)nc2c1 | C#Cc1ccc2[c]cc(C(F)(F)F)nc2c1 + [H] | 473
- hydroxy: Oc1ccc2ccc(C(F)(F)F)nc2c1 | Oc1ccc2[c]cc(C(F)(F)F)nc2c1 + [H] | 473
- methylthio: CSc1ccc2ccc(C(F)(F)F)nc2c1 | CSc1ccc2[c]cc(C(F)(F)F)nc2c1 + [H] | 473
- H: FC(F)(F)c1ccc2ccccc2n1 | FC(F)(F)c1c[c]c2ccccc2n1 + [H] | 473
- vinyl: C=Cc1ccc2ccc(C(F)(F)F)nc2c1 | C=Cc1ccc2[c]cc(C(F)(F)F)nc2c1 + [H] | 473
- hydroxymethyl: OCc1ccc2ccc(C(F)(F)F)nc2c1 | OCc1ccc2[c]cc(C(F)(F)F)nc2c1 + [H] | 473
- mercapto: FC(F)(F)c1ccc2ccc(S)cc2n1 | FC(F)(F)c1c[c]c2ccc(S)cc2n1 + [H] | 473
- acetamido: CC(=O)Nc1ccc2ccc(C(F)(F)F)nc2c1 | CC(=O)Nc1ccc2[c]cc(C(F)(F)F)nc2c1 + [H] | 473
- fluoro: Fc1ccc2ccc(C(F)(F)F)nc2c1 | Fc1ccc2[c]cc(C(F)(F)F)nc2c1 + [H] | 474
- bromo: FC(F)(F)c1ccc2ccc(Br)cc2n1 | FC(F)(F)c1c[c]c2ccc(Br)cc2n1 + [H] | 474
- chloro: FC(F)(F)c1ccc2ccc(Cl)cc2n1 | FC(F)(F)c1c[c]c2ccc(Cl)cc2n1 + [H] | 474
- methoxycarbonyl: COC(=O)c1ccc2ccc(C(F)(F)F)nc2c1 | COC(=O)c1ccc2[c]cc(C(F)(F)F)nc2c1 + [H] | 474
- acetyl: CC(=O)c1ccc2ccc(C(F)(F)F)nc2c1 | CC(=O)c1ccc2[c]cc(C(F)(F)F)nc2c1 + [H] | 474
- carboxy: O=C(O)c1ccc2ccc(C(F)(F)F)nc2c1 | O=C(O)c1ccc2[c]cc(C(F)(F)F)nc2c1 + [H] | 474
- carbamoyl: NC(=O)c1ccc2ccc(C(F)(F)F)nc2c1 | NC(=O)c1ccc2[c]cc(C(F)(F)F)nc2c1 + [H] | 474
- formyl: O=Cc1ccc2ccc(C(F)(F)F)nc2c1 | O=Cc1ccc2[c]cc(C(F)(F)F)nc2c1 + [H] | 474
- methylsulfonyl: CS(=O)(=O)c1ccc2ccc(C(F)(F)F)nc2c1 | CS(=O)(=O)c1ccc2[c]cc(C(F)(F)F)nc2c1 + [H] | 474
- trifluoromethyl: FC(F)(F)c1ccc2ccc(C(F)(F)F)nc2c1 | FC(F)(F)c1ccc2[c]cc(C(F)(F)F)nc2c1 + [H] | 474
- nitro: O=[N+]([O-])c1ccc2ccc(C(F)(F)F)nc2c1 | O=[N+]([O-])c1ccc2[c]cc(C(F)(F)F)nc2c1 + [H] | 475
- cyano: N#Cc1ccc2ccc(C(F)(F)F)nc2c1 | N#Cc1ccc2[c]cc(C(F)(F)F)nc2c1 + [H] | 475